**Reaction thermochemistry (calculated, gas phase, 298.15 K, from a machine-learned potential, ±3 kJ/mol)**

reaction                                                                                        type                                             heat of reaction (kJ/mol)  ΔG (kJ/mol)  log10 K
Nc1ccc(-c2c[nH]c(=O)nc2N)cc1 + ClCl -> Nc1ccc(-c2c[nH]c(=O)nc2N)c(Cl)c1 + Cl                    chlorination of the aromatic ring                -121                       -118         20.7
Nc1ccc(-c2c[nH]c(=O)nc2N)cc1 + O[N+](=O)[O-] -> Nc1ccc(-c2c[nH]c(=O)nc2N)c([N+](=O)[O-])c1 + O  nitration of the aromatic ring with nitric acid  -111                       -104         18.3
O=CC1CC(=O)N(C2CC2)C1 + ClCl -> O=CC1CC(=O)N(C2CC2)C1Cl + Cl                                    chlorination of a saturated carbon               -139                       -136         23.9
O=CC1CC(=O)N(C2CC2)C1 + O -> O=C1CC(C(O)O)CN1C1CC1                                              hydration of the carbonyl group                  -33                        16           -2.8
CC(=O)NCC=CC(=O)CC(=O)O + Cl -> CC(=O)NCCC(Cl)C(=O)CC(=O)O                                      addition of hydrogen chloride to the C=C bond    -63                        -16          2.7
CC(=O)NCC=CC(=O)CC(=O)O + O -> CC(=O)NCC=CC(O)(O)CC(=O)O                                        hydration of the carbonyl group                  -26                        24           -4.2
NC(=O)CNS(=O)(=O)CCl + C -> CC(N)=O + CNS(=O)(=O)CCl                                            exchange of groups with methane                  18                         1            -0.3
NC(=O)CNS(=O)(=O)CCl + C -> CCNS(=O)(=O)CCl + NC=O                                              exchange of groups with methane                  34                         22           -3.9
O=CCC(=O)Nc1cccc(O)c1 + NO -> O=C(CC=NO)Nc1cccc(O)c1 + O                                        oxime formation                                  -57                        -49          8.5
O=CCC(=O)Nc1cccc(O)c1 + ClCl -> O=CC(Cl)C(=O)Nc1cccc(O)c1 + Cl                                  chlorination of a saturated carbon               -103                       -99          17.4
NCCNC(=O)OC[N+](=O)[O-] + ClCl -> NC(Cl)CNC(=O)OC[N+](=O)[O-] + Cl                              chlorination of a saturated carbon               -145                       -141         24.6
NCCNC(=O)OC[N+](=O)[O-] + O -> NCCNC(=O)O + O=[N+]([O-])CO                                      hydrolysis of the C(=O)-O bond                   5                          -3           0.6
CCC(N=O)[N+](=O)[O-] + ClCl -> CC(Cl)C(N=O)[N+](=O)[O-] + Cl                                    chlorination of a saturated carbon               -110                       -107         18.8
CCC(N=O)[N+](=O)[O-] + C -> CCC + O=NC[N+](=O)[O-]                                              exchange of groups with methane                  33                         27           -4.8
O=CC1CNCCO1 + ClCl -> O=CC1OCCNC1Cl + Cl                                                        chlorination of a saturated carbon               -142                       -138         24.3
O=CC1CNCCO1 + ClCl -> O=CC1CNC(Cl)CO1 + Cl                                                      chlorination of a saturated carbon               -143                       -141         24.7